Reaction thermochemistry, calculated (gas phase, 298.15 K, machine-learned potential, ±2 kJ/mol)

reaction: type, reaction enthalpy (kJ/mol), ΔG (kJ/mol)
O=C(C=CO)CBr + ClCl = O=C(C=CO)C(Cl)Br + Cl: chlorination of a saturated carbon, -103.5, -100.9
NCc1cc(N)oc1O + O[N+](=O)[O-] = NCc1c(O)oc(N)c1[N+](=O)[O-] + O: nitration of the aromatic ring with nitric acid, -155.1, -146.5
CC(=O)CC=CC(N)=O + [H][H] = CC(O)CC=CC(N)=O: hydrogenation of the C=O bond, -65.8, -20.2
N#CCC=CC[SiH3] + [H][H] = N#CCCCC[SiH3]: hydrogenation of the C=C bond, -116.9, -80.8
O=Cc1cc(S)n[nH]1 + [H][H] = OCc1cc(S)n[nH]1: hydrogenation of the C=O bond, -61.9, -27.2
C=CC(C1CC1)S(C)=O + C = C=CCS(C)=O + CC1CC1: exchange of groups with methane, 20.8, 12.3